Enthalpies of isomers of C5H7FO, calculated (gas phase, 298.15 K, ±0.007 eV)

| isomer | enthalpy above the lowest of these (eV) |
| --- | --- |
| CC(=O)/C=C/CF | 0.000 |
| CC(=O)/C=C\CF | 0.021 |